Heats of reaction (calculated, isolated molecules, 298.15 K, machine-learned potential, ±0.9 kcal/mol)

reaction: type, ΔH (kcal/mol)
- CSc1cc(C2CC2)cc(C(F)(F)F)c1 + chlorine (ClCl) ⇌ CSc1cc(C2CC2Cl)cc(C(F)(F)F)c1 + hydrogen chloride (Cl): chlorination of a saturated carbon, -27.6
- CSc1cc(C2CC2)cc(C(F)(F)F)c1 + hydrogen ([H][H]) ⇌ CCCc1cc(SC)cc(C(F)(F)F)c1: opening of the three-membered ring with hydrogen, -35.5
- CSc1cc(C=O)cc(C(F)(F)F)c1 + methanol (CO) ⇌ COC(O)c1cc(SC)cc(C(F)(F)F)c1: addition of methanol to the carbonyl group, -8.9
- CSc1cc(C=O)cc(C(F)(F)F)c1 + hydrogen cyanide (C#N) ⇌ CSc1cc(C(O)C#N)cc(C(F)(F)F)c1: addition of hydrogen cyanide to the carbonyl group, -8.5
- CSc1cc(CO)cc(Cc2ccccc2)c1 + nitric acid (O[N+](=O)[O-]) ⇌ CSc1cc(CO)cc(Cc2ccccc2[N+](=O)[O-])c1 + water (O): nitration of the aromatic ring with nitric acid, -29.1
- CSc1cc(CO)cc(Cc2ccccc2)c1 + hydrogen peroxide (OO) ⇌ CS(=O)c1cc(CO)cc(Cc2ccccc2)c1 + water (O): oxidation of the sulfur atom with hydrogen peroxide, -50.5
- CSc1cc(CO)cc(S(C)(=O)=O)c1 + hydrogen peroxide (OO) ⇌ CS(=O)c1cc(CO)cc(S(C)(=O)=O)c1 + water (O): oxidation of the sulfur atom with hydrogen peroxide, -49.7
- CSc1cc(CO)cc(S(C)(=O)=O)c1 + nitric acid (O[N+](=O)[O-]) ⇌ CSc1cc(S(C)(=O)=O)cc(CO)c1[N+](=O)[O-] + water (O): nitration of the aromatic ring with nitric acid, -24.7
- CSc1cc(Cc2ccccc2)cc(N(C)C)c1 + nitric acid (O[N+](=O)[O-]) ⇌ CSc1cc(Cc2ccccc2[N+](=O)[O-])cc(N(C)C)c1 + water (O): nitration of the aromatic ring with nitric acid, -29.0
- CSc1cc(Cc2ccccc2)cc(N(C)C)c1 + methane (C) ⇌ CSc1cc(C)cc(N(C)C)c1 + toluene (Cc1ccccc1): exchange of groups with methane, 4.0
- CSc1cc(N)cc(OC(C)=O)c1 + chlorine (ClCl) ⇌ CSc1cc(N)cc(OC(=O)CCl)c1 + hydrogen chloride (Cl): chlorination of a saturated carbon, -22.3
- CSc1cc(N)cc(OC(C)=O)c1 + methane (C) ⇌ ethane (CC) + CSc1cc(N)cc(OC=O)c1: exchange of groups with methane, 9.9